## Bond lengths and angles, computed (gas phase, atoms numbered as in the SMILES, hydrogens last)

### C[C@@H]1[C@@H](C=O)[C@@](C)(C(F)F)[C@@H](S)C[C@@]1(F)CCO

{"bond": "C1-C2", "length_angstrom": 1.529}
{"bond": "C2-C3", "length_angstrom": 1.539}
{"bond": "C3-C4", "length_angstrom": 1.518}
{"bond": "C4=O5", "length_angstrom": 1.206}
{"bond": "C3-C6", "length_angstrom": 1.556}
{"bond": "C6-C7", "length_angstrom": 1.532}
{"bond": "C6-C8", "length_angstrom": 1.523}
{"bond": "C8-F9", "length_angstrom": 1.362}
{"bond": "C8-F10", "length_angstrom": 1.366}
{"bond": "C6-C11", "length_angstrom": 1.544}
{"bond": "C11-S12", "length_angstrom": 1.827}
{"bond": "C11-C13", "length_angstrom": 1.524}
{"bond": "C13-C14", "length_angstrom": 1.519}
{"bond": "C14-F15", "length_angstrom": 1.424}
{"bond": "C14-C16", "length_angstrom": 1.525}
{"bond": "C16-C17", "length_angstrom": 1.524}
{"bond": "C17-O18", "length_angstrom": 1.414}
{"bond": "C14-C2", "length_angstrom": 1.529}

{"angle": "C1-C2-C3", "value_degrees": 108.5}
{"angle": "C1-C2-C14", "value_degrees": 112.2}
{"angle": "C3-C2-C14", "value_degrees": 111.7}
{"angle": "C2-C3-C4", "value_degrees": 108.8}
{"angle": "C2-C3-C6", "value_degrees": 116.5}
{"angle": "C4-C3-C6", "value_degrees": 111.6}
{"angle": "C3-C4-O5", "value_degrees": 123.7}
{"angle": "C3-C6-C7", "value_degrees": 108.9}
{"angle": "C3-C6-C8", "value_degrees": 113.6}
{"angle": "C3-C6-C11", "value_degrees": 106.9}
{"angle": "C7-C6-C8", "value_degrees": 106.5}
{"angle": "C7-C6-C11", "value_degrees": 109.3}
{"angle": "C8-C6-C11", "value_degrees": 111.7}
{"angle": "C6-C8-F9", "value_degrees": 110.2}

### C[C@@H]1[C@@H](C=O)[C@@]1(N(C)c1ccoc1)P(C)C

{"bond": "C1-C2", "length_angstrom": 1.505}
{"bond": "C2-C3", "length_angstrom": 1.499}
{"bond": "C3-C4", "length_angstrom": 1.479}
{"bond": "C4=O5", "length_angstrom": 1.211}
{"bond": "C3-C6", "length_angstrom": 1.539}
{"bond": "C6-N7", "length_angstrom": 1.433}
{"bond": "N7-C8", "length_angstrom": 1.446}
{"bond": "N7-C9", "length_angstrom": 1.391}
{"bond": "C9:C10", "length_angstrom": 1.440}
{"bond": "C10:C11", "length_angstrom": 1.355}
{"bond": "C11:O12", "length_angstrom": 1.350}
{"bond": "O12:C13", "length_angstrom": 1.369}
{"bond": "C6-P14", "length_angstrom": 1.852}
{"bond": "P14-C15", "length_angstrom": 1.839}
{"bond": "P14-C16", "length_angstrom": 1.832}
{"bond": "C6-C2", "length_angstrom": 1.514}
{"bond": "C13:C9", "length_angstrom": 1.366}

{"angle": "C1-C2-C3", "value_degrees": 119.4}
{"angle": "C1-C2-C6", "value_degrees": 122.4}
{"angle": "C3-C2-C6", "value_degrees": 61.4}
{"angle": "C2-C3-C4", "value_degrees": 121.6}
{"angle": "C2-C3-C6", "value_degrees": 59.7}
{"angle": "C4-C3-C6", "value_degrees": 121.1}
{"angle": "C3-C4-O5", "value_degrees": 122.5}
{"angle": "C3-C6-N7", "value_degrees": 112.3}
{"angle": "C3-C6-P14", "value_degrees": 116.5}
{"angle": "C3-C6-C2", "value_degrees": 58.8}
{"angle": "N7-C6-P14", "value_degrees": 123.1}
{"angle": "N7-C6-C2", "value_degrees": 116.2}
{"angle": "P14-C6-C2", "value_degrees": 113.2}
{"angle": "C6-N7-C8", "value_degrees": 118.5}

### C[C@@H]1[C@H](C=O)[C@@]1(N(C)c1ccoc1)P(C)C

{"bond": "C1-C2", "length_angstrom": 1.509}
{"bond": "C2-C3", "length_angstrom": 1.517}
{"bond": "C3-C4", "length_angstrom": 1.476}
{"bond": "C4=O5", "length_angstrom": 1.212}
{"bond": "C3-C6", "length_angstrom": 1.529}
{"bond": "C6-N7", "length_angstrom": 1.446}
{"bond": "N7-C8", "length_angstrom": 1.456}
{"bond": "N7-C9", "length_angstrom": 1.403}
{"bond": "C9:C10", "length_angstrom": 1.440}
{"bond": "C10:C11", "length_angstrom": 1.354}
{"bond": "C11:O12", "length_angstrom": 1.352}
{"bond": "O12:C13", "length_angstrom": 1.366}
{"bond": "C6-P14", "length_angstrom": 1.861}
{"bond": "P14-C15", "length_angstrom": 1.837}
{"bond": "P14-C16", "length_angstrom": 1.836}
{"bond": "C6-C2", "length_angstrom": 1.504}
{"bond": "C13:C9", "length_angstrom": 1.365}

{"angle": "C1-C2-C3", "value_degrees": 121.2}
{"angle": "C1-C2-C6", "value_degrees": 122.9}
{"angle": "C3-C2-C6", "value_degrees": 60.8}
{"angle": "C2-C3-C4", "value_degrees": 119.2}
{"angle": "C2-C3-C6", "value_degrees": 59.2}
{"angle": "C4-C3-C6", "value_degrees": 121.5}
{"angle": "C3-C4-O5", "value_degrees": 122.5}
{"angle": "C3-C6-N7", "value_degrees": 116.6}
{"angle": "C3-C6-P14", "value_degrees": 120.2}
{"angle": "C3-C6-C2", "value_degrees": 60.0}
{"angle": "N7-C6-P14", "value_degrees": 114.4}
{"angle": "N7-C6-C2", "value_degrees": 115.2}
{"angle": "P14-C6-C2", "value_degrees": 119.8}
{"angle": "C6-N7-C8", "value_degrees": 113.3}

### C[C@@H]1[C@@H](C=O)[C@]1(O[C@@H](Br)C[Si](C)(C)CNC(=O)O)OC(F)(F)F

{"bond": "C1-C2", "length_angstrom": 1.503}
{"bond": "C2-C3", "length_angstrom": 1.528}
{"bond": "C3-C4", "length_angstrom": 1.479}
{"bond": "C4=O5", "length_angstrom": 1.213}
{"bond": "C3-C6", "length_angstrom": 1.518}
{"bond": "C6-O7", "length_angstrom": 1.375}
{"bond": "O7-C8", "length_angstrom": 1.403}
{"bond": "C8-Br9", "length_angstrom": 1.990}
{"bond": "C8-C10", "length_angstrom": 1.507}
{"bond": "C10-Si11", "length_angstrom": 1.904}
{"bond": "Si11-C12", "length_angstrom": 1.860}
{"bond": "Si11-C13", "length_angstrom": 1.868}
{"bond": "Si11-C14", "length_angstrom": 1.890}
{"bond": "C14-N15", "length_angstrom": 1.457}
{"bond": "N15-C16", "length_angstrom": 1.360}
{"bond": "C16=O17", "length_angstrom": 1.208}
{"bond": "C16-O18", "length_angstrom": 1.354}
{"bond": "C6-O19", "length_angstrom": 1.408}
{"bond": "O19-C20", "length_angstrom": 1.359}
{"bond": "C20-F21", "length_angstrom": 1.334}
{"bond": "C20-F22", "length_angstrom": 1.325}
{"bond": "C20-F23", "length_angstrom": 1.320}
{"bond": "C6-C2", "length_angstrom": 1.475}

{"angle": "C1-C2-C3", "value_degrees": 119.8}
{"angle": "C1-C2-C6", "value_degrees": 123.1}
{"angle": "C3-C2-C6", "value_degrees": 60.7}
{"angle": "C2-C3-C4", "value_degrees": 119.3}
{"angle": "C2-C3-C6", "value_degrees": 57.9}
{"angle": "C4-C3-C6", "value_degrees": 122.8}
{"angle": "C3-C4-O5", "value_degrees": 124.5}
{"angle": "C3-C6-O7", "value_degrees": 123.3}
{"angle": "C3-C6-O19", "value_degrees": 111.3}
{"angle": "C3-C6-C2", "value_degrees": 61.4}
{"angle": "O7-C6-O19", "value_degrees": 114.3}
{"angle": "O7-C6-C2", "value_degrees": 118.0}
{"angle": "O19-C6-C2", "value_degrees": 118.8}
{"angle": "C6-O7-C8", "value_degrees": 117.7}